Calculated bond strengths (gas phase, 298.15 K, ±0.6 kcal/mol):

**CC(C)(C)c1cccc(CO)c1**

bond	radicals formed	bond dissociation enthalpy (kcal/mol)
C-H	CC(C)(C)c1cc[c]c(CO)c1 + [H] (hydrogen atom)	113.0
C-H	CC(C)(C)c1c[c]cc(CO)c1 + [H] (hydrogen atom)	112.4
C-H	CC(C)(C)c1[c]c(CO)ccc1 + [H] (hydrogen atom)	112.0
C-H	CC(C)(C)c1[c]ccc(CO)c1 + [H] (hydrogen atom)	111.5
O-H	CC(C)(C)c1cccc(C[O])c1 + [H] (hydrogen atom)	104.9
C-H	[CH2]C(C)(C)c1cccc(CO)c1 + [H] (hydrogen atom)	102.0
C-C	CC(C)(C)c1c[c]ccc1 + [CH2]O	98.9
C-C	C[C](C)C (tert-butyl radical) + OCc1c[c]ccc1	98.2
C-H	CC(C)(C)c1cccc([CH]O)c1 + [H] (hydrogen atom)	83.3
C-O	[CH2]c1cccc(C(C)(C)C)c1 + [OH] (hydroxyl radical)	81.3
C-C	[CH3] (methyl radical) + C[C](C)c1cccc(CO)c1	76.1

**CC(C)(C)c1cccc(COC(F)(F)F)c1**

bond	radicals formed	bond dissociation enthalpy (kcal/mol)
C-F	CC(C)(C)c1cccc(CO[C](F)F)c1 + [F] (fluorine atom)	127.7
C-H	CC(C)(C)c1cc[c]c(COC(F)(F)F)c1 + [H] (hydrogen atom)	113.4
C-H	CC(C)(C)c1c[c]cc(COC(F)(F)F)c1 + [H] (hydrogen atom)	112.7
C-H	CC(C)(C)c1[c]c(COC(F)(F)F)ccc1 + [H] (hydrogen atom)	111.8
C-H	CC(C)(C)c1[c]ccc(COC(F)(F)F)c1 + [H] (hydrogen atom)	111.6
C-O	CC(C)(C)c1cccc(C[O])c1 + F[C](F)F	104.3
C-C	CC(C)(C)c1c[c]ccc1 + [CH2]OC(F)(F)F	102.6
C-H	[CH2]C(C)(C)c1cccc(COC(F)(F)F)c1 + [H] (hydrogen atom)	102.1
C-C	C[C](C)C (tert-butyl radical) + FC(F)(F)OCc1c[c]ccc1	98.8
C-H	CC(C)(C)c1cccc([CH]OC(F)(F)F)c1 + [H] (hydrogen atom)	87.2
C-O	[CH2]c1cccc(C(C)(C)C)c1 + [O]C(F)(F)F	85.6
C-C	[CH3] (methyl radical) + C[C](C)c1cccc(COC(F)(F)F)c1	76.0